# Bond strengths of OCc1ccc(F)cn1, calculated (gas phase, 298.15 K, ±2 kJ/mol)

| bond | radicals formed | bond dissociation enthalpy (kJ/mol) |
| --- | --- | --- |
| C-O | [OH] + [CH2]c1ccc(F)cn1 | 353 |
| C-C | [CH2]O + Fc1cc[c]nc1 | 411 |
| C-F | OCc1cc[c]cn1 + [F] | 526 |
| O-H | [O]Cc1ccc(F)cn1 + [H] | 444 |
| C-H | O[CH]c1ccc(F)cn1 + [H] | 334 |
| C-H | OCc1[c]cc(F)cn1 + [H] | 474 |
| C-H | OCc1c[c]c(F)cn1 + [H] | 481 |
| C-H | OCc1ccc(F)[c]n1 + [H] | 458 |